Bond dissociation enthalpies, computed (gas phase, 298.15 K, some bonds left out, machine-learned potential, ±2 kJ/mol)

**O=[N+]([O-])C1CCCOC1**

| bond | radicals formed | bond dissociation enthalpy (kJ/mol) |
| --- | --- | --- |
| C-H | O=[N+]([O-])C1[CH]CCOC1 + [H] | 414.4 |
| C-H | O=[N+]([O-])C1C[CH]COC1 + [H] | 420.6 |
| C-H | O=[N+]([O-])C1CC[CH]OC1 + [H] | 405.6 |
| C-H | O=[N+]([O-])C1[CH]OCCC1 + [H] | 398.4 |
| C-N | O=[N+][O-] + [CH]1CCCOC1 | 260.8 |

**O=[N+]([O-])C1CCCSC1**

| bond | radicals formed | bond dissociation enthalpy (kJ/mol) |
| --- | --- | --- |
| C-H | O=[N+]([O-])[C]1CCCSC1 + [H] | 391.7 |
| C-H | O=[N+]([O-])C1[CH]CCSC1 + [H] | 418.7 |
| C-H | O=[N+]([O-])C1C[CH]CSC1 + [H] | 412.1 |
| C-H | O=[N+]([O-])C1CC[CH]SC1 + [H] | 393.9 |
| C-H | O=[N+]([O-])C1[CH]SCCC1 + [H] | 390.9 |
| C-N | O=[N+][O-] + [CH]1CCCSC1 | 255.4 |

**O=[N+]([O-])C1CCCSCC1C#Cc1cn[nH]c1**

| bond | radicals formed | bond dissociation enthalpy (kJ/mol) |
| --- | --- | --- |
| C-C | O=[N+]([O-])C1[CH]CSCCC1 + [C]#Cc1cn[nH]c1 | 488.9 |
| C-C | [C]#CC1CSCCCC1[N+](=O)[O-] + [c]1cn[nH]c1 | 621.0 |
| C-H | O=[N+]([O-])[C]1CCCSCC1C#Cc1cn[nH]c1 + [H] | 383.0 |
| C-H | O=[N+]([O-])C1[CH]CCSCC1C#Cc1cn[nH]c1 + [H] | 409.2 |
| C-H | O=[N+]([O-])C1C[CH]CSCC1C#Cc1cn[nH]c1 + [H] | 405.5 |
| C-H | O=[N+]([O-])C1CC[CH]SCC1C#Cc1cn[nH]c1 + [H] | 394.6 |
| C-H | O=[N+]([O-])C1CCCS[CH]C1C#Cc1cn[nH]c1 + [H] | 389.0 |
| C-H | O=[N+]([O-])C1CCCSC[C]1C#Cc1cn[nH]c1 + [H] | 356.6 |
| C-H | O=[N+]([O-])C1CCCSCC1C#Cc1[c]n[nH]c1 + [H] | 495.4 |
| N-H | O=[N+]([O-])C1CCCSCC1C#CC1=C[N]N=C1 + [H] | 433.7 |
| C-H | O=[N+]([O-])C1CCCSCC1C#Cc1[c][nH]nc1 + [H] | 503.9 |

**O=[N+]([O-])C1CCNCS1**

| bond | radicals formed | bond dissociation enthalpy (kJ/mol) |
| --- | --- | --- |
| C-H | O=[N+]([O-])C1[CH]CNCS1 + [H] | 406.4 |
| N-H | O=[N+]([O-])C1CC[N]CS1 + [H] | 394.2 |
| C-H | O=[N+]([O-])C1CCN[CH]S1 + [H] | 380.0 |
| C-N | O=[N+][O-] + [CH]1CCNCS1 | 214.8 |

**O=[N+]([O-])C1CCOCN1**

| bond | radicals formed | bond dissociation enthalpy (kJ/mol) |
| --- | --- | --- |
| C-H | O=[N+]([O-])C1C[CH]OCN1 + [H] | 404.5 |
| C-H | O=[N+]([O-])C1CCO[CH]N1 + [H] | 391.4 |
| N-H | O=[N+]([O-])C1CCOC[N]1 + [H] | 424.3 |
| C-N | O=[N+][O-] + [CH]1CCOCN1 | 245.6 |

**O=[N+]([O-])C1CCSC1**

| bond | radicals formed | bond dissociation enthalpy (kJ/mol) |
| --- | --- | --- |
| C-H | O=[N+]([O-])[C]1CCSC1 + [H] | 391.4 |
| C-H | O=[N+]([O-])C1[CH]CSC1 + [H] | 412.9 |
| C-H | O=[N+]([O-])C1C[CH]SC1 + [H] | 385.4 |
| C-H | O=[N+]([O-])C1[CH]SCC1 + [H] | 372.6 |
| C-N | O=[N+][O-] + [CH]1CCSC1 | 250.6 |

**O=[N+]([O-])C1CCSN1**

| bond | radicals formed | bond dissociation enthalpy (kJ/mol) |
| --- | --- | --- |
| C-H | O=[N+]([O-])[C]1CCSN1 + [H] | 348.4 |
| C-H | O=[N+]([O-])C1[CH]CSN1 + [H] | 411.8 |
| C-H | O=[N+]([O-])C1C[CH]SN1 + [H] | 376.5 |
| N-H | O=[N+]([O-])C1CCS[N]1 + [H] | 325.4 |
| C-N | O=[N+][O-] + [CH]1CCSN1 | 235.3 |

**O=[N+]([O-])C1CCc2[nH]ccc2C1**

| bond | radicals formed | bond dissociation enthalpy (kJ/mol) |
| --- | --- | --- |
| C-H | O=[N+]([O-])[C]1CCc2[nH]ccc2C1 + [H] | 391.8 |
| C-H | O=[N+]([O-])C1[CH]Cc2[nH]ccc2C1 + [H] | 415.5 |
| C-H | O=[N+]([O-])C1C[CH]c2[nH]ccc2C1 + [H] | 354.3 |
| N-H | O=[N+]([O-])C1CCC2=C(C=C[N]2)C1 + [H] | 384.5 |
| C-H | O=[N+]([O-])C1CCc2[nH][c]cc2C1 + [H] | 501.5 |
| C-H | O=[N+]([O-])C1CCc2[nH]c[c]c2C1 + [H] | 500.0 |
| C-H | O=[N+]([O-])C1[CH]c2cc[nH]c2CC1 + [H] | 366.1 |
| C-N | O=[N+][O-] + [CH]1CCc2[nH]ccc2C1 | 262.8 |